# Computed deprotonation enthalpies of 2-acetamidofuran (CC(=O)Nc1ccco1) (gas phase, 298.15 K, ±2 kJ/mol)

| ion formed | atom | deprotonation enthalpy (kJ/mol) |
| --- | --- | --- |
| CC(=O)[N-]c1ccco1 | N | 1440 |
| [CH2-]C(=O)Nc1ccco1 | C | 1536 |